Vibrations, computed (gas phase, harmonic)

N[C@H]1CC[C@H](NC(=O)N[C@@H]2CCC[C@@H]2S)CS1, C11H21N3OS2

Harmonic vibrations (cm^-1): 24, 27, 43, 67, 78, 102, 122, 132, 147, 163, 199, 228, 238, 273, 281, 317, 329, 361, 379, 392, 413, 453, 477, 528, 541, 554, 622, 629, 644, 689, 723, 728, 771, 783, 809, 824, 829, 838, 859, 907, 921, 927, 955, 974, 982, 985, 1019, 1031, 1051, 1072, 1086, 1099, 1132, 1148, 1151, 1156, 1191, 1212, 1221, 1232, 1248, 1256, 1274, 1284, 1295, 1298, 1300, 1305, 1338, 1341, 1357, 1358, 1367, 1377, 1395, 1408, 1410, 1467, 1484, 1489, 1494, 1501, 1510, 1517, 1552, 1665, 1746, 2710, 3028, 3037, 3048, 3051, 3053, 3071, 3076, 3076, 3080, 3095, 3100, 3104, 3108, 3115, 3122, 3127, 3512, 3583, 3597, 3600
Zero-point energy: 8.889 eV
Entropy at 298.15 K (vibrations below 60 cm^-1 counted as 60): 574.2 J/(mol K)
Rotational constants (GHz): 0.989, 0.155, 0.151

N[C@H]1CC[C@](NCc2c[nH]c3c2CCN[C@H]3N)(C(F)(F)F)C1, C14H22F3N5

Harmonic vibrations (cm^-1): 15, 25, 38, 62, 65, 101, 107, 131, 142, 158, 212, 219, 225, 252, 284, 294, 304, 325, 329, 343, 368, 382, 397, 430, 440, 462, 482, 487, 511, 525, 567, 583, 593, 630, 662, 662, 694, 734, 747, 758, 768, 793, 809, 832, 839, 875, 896, 898, 903, 936, 948, 964, 990, 997, 1003, 1024, 1031, 1042, 1072, 1088, 1093, 1114, 1129, 1135, 1144, 1160, 1176, 1186, 1191, 1212, 1213, 1232, 1237, 1243, 1247, 1264, 1270, 1295, 1316, 1320, 1345, 1351, 1357, 1364, 1370, 1388, 1390, 1400, 1410, 1425, 1448, 1480, 1484, 1488, 1494, 1500, 1504, 1520, 1521, 1531, 1572, 1642, 1657, 1657, 2982, 3011, 3011, 3013, 3038, 3052, 3072, 3074, 3078, 3082, 3094, 3097, 3124, 3128, 3255, 3463, 3486, 3495, 3499, 3578, 3581, 3679
Zero-point energy: 10.156 eV
Entropy at 298.15 K (vibrations below 60 cm^-1 counted as 60): 612.1 J/(mol K)
Rotational constants (GHz): 0.529, 0.143, 0.132

N[C@H]1CC[C@](NCc2c[nH]c3c2CCN[C@@H]3N)(C(F)(F)F)C1, C14H22F3N5

Harmonic vibrations (cm^-1): 20, 32, 52, 64, 72, 96, 108, 116, 135, 174, 195, 210, 248, 264, 274, 294, 308, 321, 329, 344, 368, 399, 427, 441, 452, 456, 471, 487, 503, 533, 557, 580, 586, 617, 645, 649, 676, 709, 738, 742, 757, 784, 806, 816, 832, 849, 890, 893, 898, 928, 948, 951, 982, 991, 996, 1027, 1029, 1044, 1080, 1090, 1098, 1113, 1132, 1140, 1149, 1166, 1176, 1192, 1197, 1202, 1214, 1230, 1245, 1249, 1260, 1280, 1292, 1313, 1318, 1324, 1333, 1334, 1353, 1358, 1367, 1373, 1388, 1397, 1424, 1432, 1447, 1478, 1483, 1485, 1492, 1495, 1497, 1504, 1520, 1520, 1569, 1641, 1645, 1657, 3016, 3017, 3039, 3040, 3053, 3055, 3062, 3070, 3074, 3088, 3098, 3105, 3126, 3133, 3251, 3466, 3474, 3488, 3554, 3563, 3581, 3677
Zero-point energy: 10.154 eV
Entropy at 298.15 K (vibrations below 60 cm^-1 counted as 60): 610.9 J/(mol K)
Rotational constants (GHz): 0.568, 0.161, 0.155

N[C@H]1CC[C@@](NCc2c[nH]c3c2CCN[C@H]3N)(C(F)(F)F)C1, C14H22F3N5

Harmonic vibrations (cm^-1): 18, 20, 32, 50, 66, 87, 107, 115, 142, 157, 205, 220, 226, 250, 254, 276, 301, 316, 324, 340, 366, 372, 389, 428, 449, 455, 474, 488, 514, 540, 546, 557, 599, 603, 643, 679, 680, 699, 738, 749, 760, 772, 778, 810, 839, 852, 861, 889, 896, 906, 942, 976, 984, 996, 1007, 1028, 1030, 1064, 1078, 1091, 1100, 1132, 1133, 1143, 1150, 1162, 1169, 1188, 1191, 1206, 1216, 1222, 1233, 1251, 1257, 1272, 1283, 1295, 1305, 1323, 1342, 1349, 1352, 1358, 1368, 1379, 1393, 1409, 1423, 1436, 1450, 1478, 1479, 1490, 1494, 1494, 1503, 1511, 1515, 1522, 1575, 1644, 1658, 1659, 3015, 3016, 3031, 3035, 3036, 3046, 3055, 3056, 3064, 3073, 3095, 3108, 3115, 3128, 3256, 3488, 3492, 3514, 3529, 3579, 3582, 3683
Zero-point energy: 10.139 eV
Entropy at 298.15 K (vibrations below 60 cm^-1 counted as 60): 618.6 J/(mol K)
Rotational constants (GHz): 0.494, 0.148, 0.124

N[C@H]1CC[C@@H](OC(=O)c2cnccn2)C1, C10H13N3O2

Harmonic vibrations (cm^-1): 21, 34, 65, 78, 99, 160, 172, 257, 274, 296, 373, 384, 393, 409, 434, 474, 511, 622, 665, 736, 742, 768, 789, 804, 819, 852, 881, 884, 885, 917, 967, 978, 979, 1001, 1018, 1035, 1046, 1069, 1078, 1124, 1162, 1173, 1195, 1197, 1202, 1237, 1255, 1306, 1313, 1319, 1325, 1339, 1358, 1368, 1401, 1424, 1444, 1474, 1484, 1503, 1506, 1582, 1623, 1667, 1772, 3040, 3058, 3070, 3075, 3098, 3114, 3128, 3130, 3180, 3197, 3210, 3497, 3587
Zero-point energy: 6.268 eV
Entropy at 298.15 K (vibrations below 60 cm^-1 counted as 60): 480.6 J/(mol K)
Rotational constants (GHz): 1.417, 0.331, 0.289

N[C@H]1CC[C@@H](Oc2cnnc3c4c(ncc23)CCSC4)C1, C15H18N4OS

Harmonic vibrations (cm^-1): 18, 34, 52, 74, 86, 91, 124, 170, 196, 209, 229, 261, 265, 272, 306, 334, 344, 369, 418, 436, 461, 487, 501, 523, 528, 545, 562, 624, 651, 666, 691, 695, 723, 745, 781, 812, 817, 831, 847, 866, 880, 882, 888, 917, 930, 946, 948, 972, 982, 1006, 1012, 1038, 1063, 1075, 1108, 1116, 1145, 1164, 1169, 1172, 1189, 1201, 1211, 1229, 1234, 1242, 1281, 1289, 1298, 1306, 1321, 1325, 1332, 1347, 1356, 1368, 1373, 1385, 1396, 1430, 1431, 1449, 1468, 1468, 1477, 1477, 1485, 1501, 1529, 1584, 1618, 1645, 1660, 3033, 3040, 3041, 3043, 3045, 3052, 3059, 3074, 3084, 3107, 3115, 3117, 3124, 3125, 3182, 3224, 3493, 3583
Zero-point energy: 8.710 eV
Entropy at 298.15 K (vibrations below 60 cm^-1 counted as 60): 568.4 J/(mol K)
Rotational constants (GHz): 0.750, 0.129, 0.119